Computed positions (Å), a relaxed molecule. Atoms in the order of the SMILES, hydrogens last

| atom | x (Å) | y (Å) | z (Å) |
| --- | --- | --- | --- |
| C1 | 1.954 | -3.634 | 0.342 |
| C2 | 1.338 | -2.335 | -0.098 |
| C3 | -0.045 | -2.201 | -0.217 |
| C4 | -0.616 | -0.991 | -0.593 |
| C5 | 0.180 | 0.123 | -0.864 |
| C6 | -0.451 | 1.406 | -1.286 |
| C7 | 0.096 | 2.729 | -0.837 |
| C8 | -1.222 | 2.248 | -0.295 |
| C9 | -1.303 | 1.817 | 1.121 |
| C10 | -2.585 | 1.511 | 1.751 |
| O11 | -1.912 | 2.745 | 2.026 |
| C12 | 1.562 | -0.011 | -0.750 |
| C13 | 2.131 | -1.224 | -0.374 |
| H14 | 2.956 | -3.751 | -0.067 |
| H15 | 1.352 | -4.483 | 0.022 |
| H16 | 2.033 | -3.677 | 1.429 |
| H17 | -0.682 | -3.051 | -0.012 |
| H18 | -1.691 | -0.905 | -0.674 |
| H19 | -0.875 | 1.390 | -2.282 |
| H20 | 0.094 | 3.553 | -1.534 |
| H21 | 0.932 | 2.711 | -0.152 |
| H22 | -2.116 | 2.738 | -0.659 |
| H23 | -0.418 | 1.332 | 1.519 |
| H24 | -2.628 | 0.818 | 2.581 |
| H25 | -3.491 | 1.611 | 1.165 |
| H26 | 2.198 | 0.837 | -0.963 |
| H27 | 3.208 | -1.307 | -0.297 |

SMILES: Cc1ccc([C@@H]2C[C@@H]2[C@@H]2CO2)cc1